A distorted molecule: computed positions (Å) and forces (meV/Å, ±9); atoms in the order of the SMILES, hydrogens last

CC(=O)N/C=C\N(C)CN

Energy above the relaxed shape: 507 meV

atom x y z Fx Fy Fz
C1 1.518 -3.071 -1.198 97 1121 2874
C2 0.140 -2.442 -1.206 -1655 -931 -405
O3 -0.846 -3.091 -1.615 1668 1348 700
N4 0.023 -1.148 -0.721 -1233 -2655 -1260
C5 -1.174 -0.466 -0.738 475 1421 757
C6 -1.218 0.801 -0.257 -471 -517 -505
N7 -0.041 1.446 0.271 -657 -988 294
C8 0.166 2.717 -0.368 -637 938 1126
C9 -0.205 1.634 1.737 -1104 -896 -386
N10 -0.310 0.395 2.495 4559 2806 929
H11 1.474 -4.043 -0.688 -102 435 -25
H12 2.287 -2.413 -0.685 -858 -804 -604
H13 1.822 -3.265 -2.164 610 -248 -2159
H14 0.813 -0.680 -0.433 1794 1231 720
H15 -1.999 -1.018 -1.133 -345 -42 -113
H16 -2.183 1.342 -0.298 606 -110 147
H17 0.309 2.599 -1.407 67 -170 -1153
H18 1.051 3.175 0.052 233 181 77
H19 -0.694 3.409 -0.185 435 -272 -223
H20 0.635 2.205 2.073 455 308 302
H21 -1.137 2.196 1.906 193 114 118
H22 0.531 -0.154 2.310 -264 195 263
H23 -1.022 -0.132 2.218 -3865 -2463 -1475

Bond to hydrogen, length, relaxed length, force on H away from its neighbour:
C1–H11 1.099 1.087 -392
C1–H12 1.135 1.088 -1321
C1–H13 1.031 1.089 2249
N4–H14 0.962 1.006 2287
C5–H15 1.068 1.079 330
C6–H16 1.107 1.089 -587
C8–H17 1.055 1.088 1163
C8–H18 1.081 1.088 297
C8–H19 1.119 1.100 -539
C9–H20 1.070 1.090 616
C9–H21 1.101 1.098 -87
N10–H22 1.021 1.011 -370
N10–H23 0.928 1.011 4804